Geometry, calculated (isolated molecules, Å, at the energy minimum)

18
C6H10F2
C -0.6410 0.2262 -0.3908
C 1.4396 -0.1658 -0.7172
C 0.5331 -0.1673 0.5350
H 1.0164 1.7644 1.3514
C -1.9893 -0.3687 -0.1278
C 0.8792 0.7376 1.6942
H 0.3839 -1.1932 0.8744
H 1.9096 0.8091 -0.8495
H 1.8046 0.4180 2.1739
H 2.1965 -0.9421 -0.7978
F -1.9123 -1.7267 -0.0463
H -2.7362 -0.1303 -0.8854
H -0.7503 1.3116 -0.4317
F -2.4632 0.0669 1.0749
H 0.1287 0.2677 -2.5186
C 0.1736 -0.2990 -1.5921
H -0.0619 -1.3428 -1.7911
H 0.0892 0.7344 2.4446
SMILES: C[C@@H]1CC[C@H]1C(F)F

19
C6H11NO
H -0.2101 -0.2915 2.4815
C 0.5033 1.0627 -1.4887
H 0.1982 0.5308 -2.3907
H 1.4929 0.7078 -1.2004
H 0.9280 1.4611 1.1873
O 1.6154 -1.1586 0.8266
H 1.3891 -2.8937 -0.9377
C -0.4866 0.8663 -0.3629
C -0.6466 -0.5462 0.2977
N 0.5729 -2.3283 -0.7941
H 0.5854 2.1215 -1.7357
H -1.8018 0.3047 1.9445
H -0.2702 -2.5441 -1.2876
H -1.4784 1.2029 -0.6685
H -1.5112 -1.1215 -0.0333
C 0.6123 -1.3662 0.1680
H -0.5841 2.3942 1.2978
C -0.1487 1.4331 1.0325
C -0.7598 0.1651 1.6636
SMILES: C[C@@H]1CC[C@@H]1C(N)=O

22
C8H14
C 0.7820 -1.6899 1.5784
H -2.3366 -0.1919 1.1543
H -0.0784 -2.2599 1.2590
H 1.9140 -2.2103 -0.2626
C -2.3210 0.3556 0.2112
C 0.2298 -0.0294 -0.3328
C 1.1077 -0.4433 0.8032
H -0.7619 2.6700 -1.5107
H -0.6604 1.6219 0.7365
H -1.2590 1.1186 -2.2145
H 2.9574 -1.6442 1.1180
H 1.1941 0.6026 -2.2881
C 1.9780 -1.6606 0.6652
H -2.6082 -0.3340 -0.5842
H 1.4595 1.6807 -0.9042
C -0.6642 1.5894 -1.4307
H -0.1467 -0.9192 -0.8488
C 0.7571 0.9887 -1.3697
C -0.9515 0.9336 -0.0619
H 1.5258 0.3769 1.3746
H 0.9610 -1.6939 2.6425
H -3.0783 1.1387 0.2652
SMILES: C[C@@H]1CC[C@H]1C1CC1

19
C7H11N
H 1.9641 0.2242 0.8067
C 1.7001 0.1502 -1.8596
H 1.1420 1.5042 1.7256
C -0.4529 -0.6820 0.1906
H -2.1571 -1.9979 0.3320
C 0.0532 0.7466 -0.1088
H -0.7422 1.4634 0.1070
N 2.5449 -0.5923 -2.1284
H 0.5367 -1.3555 2.1157
H -2.5461 -0.2854 0.4944
H -0.1529 1.0104 -2.2455
C 0.0730 -0.4995 1.6321
C -1.9130 -1.0003 -0.0331
H -2.1711 -0.9634 -1.0925
H 1.0250 2.0841 -1.5054
H 0.1845 -1.3992 -0.3325
C 0.6255 1.0695 -1.4834
H -0.7084 -0.0997 2.2792
C 0.9949 0.6227 1.1062
SMILES: C[C@@H]1CC[C@H]1CC#N

21
C7H12O2
H -0.7947 -0.9814 2.7839
H 1.4426 -0.2075 -0.0690
H -1.4465 0.2741 0.7421
H -0.4951 2.1795 2.0760
O 0.6981 1.5204 -2.0131
C -0.1286 -0.6809 -1.4544
H 1.0643 -2.4254 1.0090
H 1.1069 1.8119 1.4336
C 0.2303 -1.7347 0.9046
H 0.3674 -1.5052 -1.9744
H -1.1918 -0.9295 -1.4474
C 0.0383 1.7629 1.2205
H 0.8887 -0.4660 2.5600
H -0.4082 1.2467 -3.9690
H -0.6702 -2.2989 0.6586
C -0.0357 -0.7309 2.0459
H -0.1547 2.3897 0.3519
O -0.5892 0.4315 -3.4848
C -0.3789 0.3306 0.9771
C 0.4006 -0.5321 -0.0478
C 0.0563 0.5451 -2.3034
SMILES: C[C@@H]1CC[C@H]1CC(=O)O

23
C7H15N
C -1.3666 -0.5768 -1.5602
H 2.3281 -1.4159 -0.3977
H -0.2666 1.8102 1.4531
H -2.4629 -1.2214 0.7867
H 0.0046 0.4597 2.5814
H 0.0253 -1.1232 0.6561
H 3.0703 -0.0850 -1.2819
C 1.6945 0.8885 1.1308
H 2.2866 0.1107 1.6135
H 1.6516 -0.8963 -1.9404
H -2.3037 -0.3732 -2.0757
C 2.1169 -0.5450 -1.0196
H -2.4030 0.4292 1.4392
C 1.2362 0.4334 -0.2738
H 1.0018 1.3056 -0.8877
H 2.2227 1.8356 1.2096
C -2.4459 -0.1525 0.5201
H -0.5472 -0.2807 -2.2118
H -3.3741 0.0874 0.0035
C -0.0768 -0.0579 0.3774
C 0.2210 0.8454 1.5880
N -1.3161 0.1847 -0.3264
H -1.2968 -1.6625 -1.3843
SMILES: C[C@@H]1CC[C@H]1N(C)C